Enthalpies of isomers of C9H18N2O2, computed (gas phase, 298.15 K, ±0.01 eV):

isomer: enthalpy above the lowest of these (eV)
NC(=O)C[C@@H]1CC[C@H](CCO)NC1: 0.000
NC(=O)C[C@@H]1CC[C@@H](CCO)NC1: 0.101